## Vibrations, computed (isolated molecules, harmonic)

### C#CCCSCC, C6H10S

Harmonic vibrations (cm^-1): 30, 58, 122, 152, 229, 254, 323, 334, 370, 465, 647, 653, 676, 734, 773, 783, 955, 984, 997, 1045, 1065, 1085, 1183, 1251, 1283, 1310, 1314, 1356, 1414, 1471, 1480, 1486, 1502, 1511, 2174, 3041, 3052, 3056, 3069, 3093, 3100, 3114, 3123, 3132, 3463
Zero-point energy: 375.1 kJ/mol
Entropy at 298.15 K (vibrations below 60 cm^-1 counted as 60): 393.8 J/(mol K)
Rotational constants (GHz): 4.205, 1.017, 0.898

### C#CCCSCC(C)C, C8H14S

Harmonic vibrations (cm^-1): 22, 49, 60, 133, 164, 185, 225, 244, 272, 323, 334, 357, 415, 428, 466, 645, 652, 737, 745, 786, 822, 872, 935, 956, 969, 978, 997, 1046, 1108, 1143, 1185, 1202, 1244, 1258, 1286, 1314, 1355, 1364, 1377, 1406, 1422, 1468, 1475, 1487, 1494, 1498, 1509, 1517, 2174, 3021, 3026, 3030, 3038, 3051, 3064, 3085, 3093, 3099, 3104, 3111, 3119, 3125, 3465
Zero-point energy: 523.6 kJ/mol
Entropy at 298.15 K (vibrations below 60 cm^-1 counted as 60): 446.2 J/(mol K)
Rotational constants (GHz): 1.997, 0.676, 0.582